## Enthalpies of isomers, calculated (gas phase, 298.15 K)

### C7H12N4O (±0.5 kcal/mol)

| isomer | enthalpy above the lowest of these (kcal/mol) |
| --- | --- |
| CC(=O)NC(C)(C)c1ncn[nH]1 | 0.0 |
| CNCc1cc(N)[nH]c1C(N)=O | 3.0 |
| C[C@@H](c1ccncn1)[C@@H](O)NN | 35.9 |
| Nc1cccnc1N(N)CCO | 37.2 |

### C11H7BrFN (±0.6 kcal/mol)

| isomer | enthalpy above the lowest of these (kcal/mol) |
| --- | --- |
| Fc1ccc(-c2cccnc2Br)cc1 | 0.0 |
| C=Cc1ccc2nccc(Br)c2c1F | 11.1 |

### C4H3BrFNO2 (±0.19 kcal/mol)

| isomer | enthalpy above the lowest of these (kcal/mol) |
| --- | --- |
| O=C1NC(=O)[C@@H](Br)[C@@H]1F | 0.0 |
| O=C1NC(=O)[C@H](Br)[C@@H]1F | 1.2 |

### C4H3BrN2O2 (±0.4 kcal/mol)

| isomer | enthalpy above the lowest of these (kcal/mol) |
| --- | --- |
| O=C(O)c1c[nH]c(Br)n1 | 0.0 |
| NC(=O)c1cnc(Br)o1 | 13.6 |
| O=C(O)c1cc(Br)[nH]n1 | 13.8 |
| O=[N+]([O-])c1ccc(Br)[nH]1 | 80.5 |

### C14H22N4S (±0.3 kcal/mol)

| isomer | enthalpy above the lowest of these (kcal/mol) |
| --- | --- |
| CSc1cc([C@@H](C)[C@H]2C[C@@H]3CCNC[C@@H]3N2)ncn1 | 0.0 |
| CSc1cc([C@@H](C)[C@@H]2C[C@@H]3CCNC[C@H]3N2)ncn1 | 0.2 |
| CSc1cc([C@@H](C)[C@@H]2C[C@H]3CCNC[C@@H]3N2)ncn1 | 0.5 |
| CSc1cc([C@@H](C)[C@@H]2C[C@H]3CCNC[C@H]3N2)ncn1 | 2.8 |

### C9H11F3S (±0.2 kcal/mol)

| isomer | enthalpy above the lowest of these (kcal/mol) |
| --- | --- |
| C=CC[C@@H](C=C)S/C=C/C(F)(F)F | 0.0 |
| C=CC[C@@H](C=C)S/C=C\C(F)(F)F | 2.2 |

### C12H16O2 (±0.6 kcal/mol)

| isomer | enthalpy above the lowest of these (kcal/mol) |
| --- | --- |
| OC[C@@H]1CC[C@H](Oc2ccccc2)C1 | 0.0 |
| CO[C@@H]1CC[C@@H](Oc2ccccc2)C1 | 9.0 |
| O=C(O)C[C@H]1C=C[C@@H](C2CCC2)C=C1 | 14.1 |
| OCC[C@@H]1CC[C@H]1Oc1ccccc1 | 17.4 |
| OCC[C@@H]1CCC=C[C@H]1c1ccco1 | 17.4 |
| OCC[C@@H]1C=CCC[C@H]1c1ccco1 | 17.5 |
| CC(=O)O[C@H]1C=C[C@H](C2CCC2)C=C1 | 21.2 |
| COC[C@@H]1CC[C@H]1Oc1ccccc1 | 27.6 |

### C10H12N2O (±0.2 kcal/mol)

| isomer | enthalpy above the lowest of these (kcal/mol) |
| --- | --- |
| c1cc2c(nn1)[C@@H]1CCOC[C@@H]1C2 | 0.0 |
| c1cc2c(nn1)[C@@H]1CCOC[C@H]1C2 | 3.3 |